# Calculated enthalpies of homolysis (isolated molecules, 298.15 K, machine-learned potential, ±0.5 kcal/mol)

## CC(C)(CC(F)(F)F)[N+](=O)[O-]

| bond | radicals formed | enthalpy of homolysis (kcal/mol) |
| --- | --- | --- |
| C-C | [CH3] + C[C](CC(F)(F)F)[N+](=O)[O-] | 84.6 |
| C-C | C[C](C)[N+](=O)[O-] + [CH2]C(F)(F)F | 83.2 |
| C-C | [CH2]C(C)(C)[N+](=O)[O-] + F[C](F)F | 98.8 |
| C-F | CC(C)(C[C](F)F)[N+](=O)[O-] + [F] | 126.4 |
| C-H | [CH2]C(C)(CC(F)(F)F)[N+](=O)[O-] + [H] | 103.3 |
| C-H | CC(C)([CH]C(F)(F)F)[N+](=O)[O-] + [H] | 102.8 |
| C-N | C[C](C)CC(F)(F)F + O=[N+][O-] | 58.0 |

## CC(C)(S)CC1CC1

| bond | radicals formed | enthalpy of homolysis (kcal/mol) |
| --- | --- | --- |
| C-C | [CH3] + C[C](S)CC1CC1 | 82.9 |
| C-S | C[C](C)CC1CC1 + [SH] | 73.1 |
| C-C | C[C](C)S + [CH2]C1CC1 | 79.9 |
| C-C | [CH2]C(C)(C)S + [CH]1CC1 | 97.0 |
| C-H | [CH2]C(C)(S)CC1CC1 + [H] | 100.8 |
| S-H | CC(C)([S])CC1CC1 + [H] | 87.7 |
| C-H | CC(C)(S)[CH]C1CC1 + [H] | 95.7 |
| C-H | CC(C)(S)C[C]1CC1 + [H] | 105.6 |
| C-H | CC(C)(S)CC1[CH]C1 + [H] | 108.9 |

## C=CC(C=O)NC(=O)c1ccccc1

| bond | radicals formed | enthalpy of homolysis (kcal/mol) |
| --- | --- | --- |
| C-C | [CH]=C + O=C[CH]NC(=O)c1ccccc1 | 79.6 |
| C-C | C=C[CH]NC(=O)c1ccccc1 + [CH]=O | 63.4 |
| C-N | C=C[CH]C=O + [NH]C(=O)c1ccccc1 | 75.3 |
| C-N | C=CC([NH])C=O + O=[C]c1ccccc1 | 98.0 |
| C-C | C=CC(C=O)N[C]=O + [c]1ccccc1 | 102.3 |
| C-H | [CH]=CC(C=O)NC(=O)c1ccccc1 + [H] | 111.8 |
| C-H | C=[C]C(C=O)NC(=O)c1ccccc1 + [H] | 109.8 |
| C-H | C=C[C](C=O)NC(=O)c1ccccc1 + [H] | 74.1 |
| C-H | C=CC([C]=O)NC(=O)c1ccccc1 + [H] | 91.5 |
| N-H | C=CC(C=O)[N]C(=O)c1ccccc1 + [H] | 108.2 |
| C-H | C=CC(C=O)NC(=O)c1[c]cccc1 + [H] | 111.2 |
| C-H | C=CC(C=O)NC(=O)c1c[c]ccc1 + [H] | 112.9 |
| C-H | C=CC(C=O)NC(=O)c1cc[c]cc1 + [H] | 112.9 |